Reaction thermochemistry (computed, gas phase, 298.15 K, from a machine-learned potential, ±3 kJ/mol)

reaction	type	ΔH (kJ/mol)	ΔG (kJ/mol)	log10 K
C1CC2OCNCC2O1 + ClCl ⇌ ClC1CC2OCNCC2O1 + Cl	chlorination of a saturated carbon	-141.9	-139.7	24.5
C1CC2OCNCC2O1 + ClCl ⇌ ClC1NCOC2CCOC12 + Cl	chlorination of a saturated carbon	-110.0	-107.9	18.9
N#CC1COC1=O + ClCl ⇌ N#CC1(Cl)COC1=O + Cl	chlorination of a saturated carbon	-88.9	-86.9	15.2
N#CC1COC1=O + C ⇌ C#N + CC1COC1=O	exchange of groups with methane	10.5	9.0	-1.6